# Effects of one substituent, computed (gas phase, 298.15 K, ±2 kJ/mol)

## Bond dissociation enthalpy

substituent: molecule; product; bond dissociation enthalpy (kJ/mol)
vinyl: C=CCC(O)CC(F)(F)F; [CH2]C=C + O[CH]CC(F)(F)F; 303.6
phenyl: OC(Cc1ccccc1)CC(F)(F)F; O[CH]CC(F)(F)F + [CH2]c1ccccc1; 315.9
acetyl: CC(=O)CC(O)CC(F)(F)F; [CH2]C(C)=O + O[CH]CC(F)(F)F; 347.5
cyclopropyl: OC(CC1CC1)CC(F)(F)F; O[CH]CC(F)(F)F + [CH2]C1CC1; 352.8
methoxycarbonyl: COC(=O)CC(O)CC(F)(F)F; [CH2]C(=O)OC + O[CH]CC(F)(F)F; 355.0
tert-butyl: CC(C)(C)CC(O)CC(F)(F)F; [CH2]C(C)(C)C + O[CH]CC(F)(F)F; 357.1
isopropyl: CC(C)CC(O)CC(F)(F)F; [CH2]C(C)C + O[CH]CC(F)(F)F; 360.3
bromo: OC(CBr)CC(F)(F)F; O[CH]CC(F)(F)F + [CH2]Br; 362.4
nitro: O=[N+]([O-])CC(O)CC(F)(F)F; [CH2][N+](=O)[O-] + O[CH]CC(F)(F)F; 362.6
ethyl: CCCC(O)CC(F)(F)F; [CH2]CC + O[CH]CC(F)(F)F; 363.5
benzyl: OC(CCc1ccccc1)CC(F)(F)F; O[CH]CC(F)(F)F + [CH2]Cc1ccccc1; 369.4
methylsulfonyl: CS(=O)(=O)CC(O)CC(F)(F)F; [CH2]S(C)(=O)=O + O[CH]CC(F)(F)F; 378.9

mercapto: CS(=O)(=O)C(S)c1ccccc1; CS(=O)(=O)[C](S)c1ccccc1 + [H]; 355.4
acetamido: CC(=O)NC(c1ccccc1)S(C)(=O)=O; CC(=O)N[C](c1ccccc1)S(C)(=O)=O + [H]; 370.5
carboxymethyl: CS(=O)(=O)C(CC(=O)O)c1ccccc1; CS(=O)(=O)[C](CC(=O)O)c1ccccc1 + [H]; 378.7
H: CS(=O)(=O)Cc1ccccc1; CS(=O)(=O)[CH]c1ccccc1 + [H]; 384.6
2-hydroxyethyl: CS(=O)(=O)C(CCO)c1ccccc1; CS(=O)(=O)[C](CCO)c1ccccc1 + [H]; 384.9
benzyl: CS(=O)(=O)C(Cc1ccccc1)c1ccccc1; CS(=O)(=O)[C](Cc1ccccc1)c1ccccc1 + [H]; 385.6
trimethylsilyl: C[Si](C)(C)C(c1ccccc1)S(C)(=O)=O; C[Si](C)(C)[C](c1ccccc1)S(C)(=O)=O + [H]; 391.2

## Proton affinity

substituent: molecule; product; proton affinity (kJ/mol)
H: CC(Br)CN; CC(Br)C[NH3+]; 906.1
fluoro: NCC(Br)CF; [NH3+]CC(Br)CF; 909.1
isopropyl: CC(C)CC(Br)CN; CC(C)CC(Br)C[NH3+]; 914.5
propynyl: CC#CCC(Br)CN; CC#CCC(Br)C[NH3+]; 934.1
methoxycarbonyl: COC(=O)CC(Br)CN; COC(=O)CC(Br)C[NH3+]; 937.6
2-oxopropyl: CC(=O)CCC(Br)CN; CC(=O)CCC(Br)C[NH3+]; 962.4